A relaxed molecule: calculated positions (Å); atoms in the order of the SMILES, hydrogens last

**CP(C)COC(=O)OCCCl**

atom x y z
C1 1.478 -1.729 1.178
P2 2.272 -1.744 -0.474
C3 3.378 -0.292 -0.298
C4 0.928 -0.976 -1.477
O5 0.419 0.260 -0.933
C6 -0.746 0.180 -0.304
O7 -1.438 -0.800 -0.184
O8 -1.025 1.391 0.186
C9 -2.270 1.483 0.882
C10 -3.450 1.551 -0.054
Cl11 -3.393 3.012 -1.070
H12 1.149 -0.729 1.469
H13 2.201 -2.082 1.912
H14 0.623 -2.403 1.184
H15 3.865 -0.084 -1.250
H16 4.154 -0.529 0.429
H17 2.837 0.595 0.032
H18 1.325 -0.722 -2.457
H19 0.110 -1.683 -1.592
H20 -2.190 2.393 1.471
H21 -2.387 0.621 1.537
H22 -4.369 1.593 0.524
H23 -3.476 0.690 -0.714